Bonds broken and formed (calculated, isolated molecules, 298.15 K, bond dissociation enthalpies in kcal/mol, ±0.6 kcal/mol)

O=Cc1ccc(Cc2ccccc2)cn1 + CCl (chloromethane) → C (methane) + O=Cc1ccc(C(Cl)c2ccccc2)cn1; broken H-C in O=Cc1ccc(Cc2ccccc2)cn1 82.4, C-Cl in CCl (chloromethane) 83.6; formed H-C in C (methane) 104.7, C-Cl in O=Cc1ccc(C(Cl)c2ccccc2)cn1 64.2; ΔH 166.0 - 168.9 = -2.9 kcal/mol